Tautomers (calculated, gas phase, 298.15 K, ±0.6 kcal/mol)

| tautomer A | tautomer B | ΔH (A to B) (kcal/mol) | ΔG (A to B) (kcal/mol) | B at equilibrium (%) |
| --- | --- | --- | --- | --- |
| C=Cc1cc(C=O)cc(OC(C)=O)c1 | C=Cc1cc(C=O)cc(OC(=C)O)c1 | 24.7 | 25.1 | <1 |